Conformers, computed (gas phase, atoms numbered as in the SMILES, hydrogens last, ±0.4 kJ/mol)

**CC[C@H](Cl)CCc1ccc(C)cc1**

conformer: shape | energy above the lowest (kJ/mol)
- 1: C1-C2-C3-Cl4 -62°; C2-C3-C5-C6 -175°; C3-C5-C6-C7 59°; C5-C6-C7-C8 76° | 0.0
- 2: C1-C2-C3-Cl4 -171°; C2-C3-C5-C6 -176°; C3-C5-C6-C7 60°; C5-C6-C7-C8 -100° | 2.6
- 3: C1-C2-C3-Cl4 67°; C2-C3-C5-C6 -172°; C3-C5-C6-C7 59°; C5-C6-C7-C8 -104° | 2.8
- 4: C1-C2-C3-Cl4 -63°; C2-C3-C5-C6 -175°; C3-C5-C6-C7 176°; C5-C6-C7-C8 -91° | 4.2

**CC[C@H](Cl)CCl**

- 1: C1-C2-C3-Cl4 -65°; C2-C3-C5-Cl6 -67° | 0.0
- 2: C1-C2-C3-Cl4 66°; C2-C3-C5-Cl6 -61° | 1.1
- 3: C1-C2-C3-Cl4 -178°; C2-C3-C5-Cl6 54° | 5.9
- 4: C1-C2-C3-Cl4 -63°; C2-C3-C5-Cl6 -172° | 6.0
- 5: C1-C2-C3-Cl4 -65°; C2-C3-C5-Cl6 57° | 6.2

**CC[C@H](Cl)CO**

- 1: C1-C2-C3-Cl4 -63°; C2-C3-C5-O6 -177°; C3-C5-O6-H15 -58° | 0.0
- 2: C1-C2-C3-Cl4 -64°; C2-C3-C5-O6 58°; C3-C5-O6-H15 61° | 1.7
- 3: C1-C2-C3-Cl4 -177°; C2-C3-C5-O6 55°; C3-C5-O6-H15 61° | 2.5
- 4: C1-C2-C3-Cl4 -66°; C2-C3-C5-O6 -62°; C3-C5-O6-H15 -79° | 6.9
- 5: C1-C2-C3-Cl4 63°; C2-C3-C5-O6 68°; C3-C5-O6-H15 56° | 8.6

**CC[C@H](Cl)COC**

- 1: C1-C2-C3-Cl4 -64°; C2-C3-C5-O6 -63°; C3-C5-O6-C7 -180° | 0.0
- 2: C1-C2-C3-Cl4 65°; C2-C3-C5-O6 -58°; C3-C5-O6-C7 -180° | 1.6
- 3: C1-C2-C3-Cl4 -65°; C2-C3-C5-O6 -61°; C3-C5-O6-C7 -81° | 4.0
- 4: C1-C2-C3-Cl4 -62°; C2-C3-C5-O6 -170°; C3-C5-O6-C7 -176° | 5.1
- 5: C1-C2-C3-Cl4 -65°; C2-C3-C5-O6 53°; C3-C5-O6-C7 177° | 5.3